**Calculated bonds broken and formed (isolated molecules, 298.15 K, bond dissociation enthalpies in kJ/mol, ±2 kJ/mol)**

CS(=O)(=O)CCC(=O)c1ccccc1 + C -> CC(=O)c1ccccc1 + CCS(C)(=O)=O
Broken: C-C in CS(=O)(=O)CCC(=O)c1ccccc1 353, C-H in C 438
Formed: C-C in CC(=O)c1ccccc1 355, C-H in CCS(C)(=O)=O 423
ΔH = 791 - 778 = 13 kJ/mol

CS(=O)(=O)CCc1ccn[nH]1 + OO -> CS(=O)(=O)CO + OCc1ccn[nH]1
Broken: C-C in CS(=O)(=O)CCc1ccn[nH]1 348, O-O in OO 210
Formed: C-O in CS(=O)(=O)CO 406, C-O in OCc1ccn[nH]1 340
ΔH = 558 - 746 = -188 kJ/mol